Calculated bonds broken and formed (gas phase, 298.15 K, bond dissociation enthalpies in kcal/mol, from a machine-learned potential, ±0.6 kcal/mol)

NCCC(=O)C=CCc1ccccc1 + chlorine (ClCl) → NCCC(=O)Cl + ClC=CCc1ccccc1: ΔH -25.0 kcal/mol
  broken: C-C in NCCC(=O)C=CCc1ccccc1 97.9, Cl-Cl in chlorine (ClCl) 57.8
  formed: C-Cl in NCCC(=O)Cl 84.8, C-Cl in ClC=CCc1ccccc1 95.9

CSCC=NCC(C)C + ammonia (N) → CSCC=NCN + propane (CCC): ΔH 9.1 kcal/mol
  broken: C-C in CSCC=NCC(C)C 76.9, N-H in ammonia (N) 107.2
  formed: C-N in CSCC=NCN 76.6, C-H in propane (CCC) 98.4

C=CC(SC=COc1ccccc1)C1CC1 + chlorine (ClCl) → hydrogen chloride (Cl) + C=CC(SC=COc1cccc(Cl)c1)C1CC1: ΔH -29.5 kcal/mol
  broken: H-C in C=CC(SC=COc1ccccc1)C1CC1 112.7, Cl-Cl in chlorine (ClCl) 57.8
  formed: H-Cl in hydrogen chloride (Cl) 103.0, C-Cl in C=CC(SC=COc1cccc(Cl)c1)C1CC1 97.0